**Vibrations, calculated (isolated molecules, harmonic)**

CNc1c(CN)cc2sc(C(F)(F)F)nc2c1C#N, C11H9F3N4S:

Frequencies (harmonic, cm-1): 16, 27, 52, 93, 111, 115, 126, 152, 184, 227, 233, 248, 252, 275, 302, 322, 335, 361, 371, 415, 431, 444, 466, 504, 528, 544, 566, 597, 630, 660, 670, 711, 724, 759, 779, 806, 863, 878, 904, 943, 1019, 1033, 1059, 1072, 1144, 1152, 1179, 1202, 1213, 1221, 1256, 1266, 1306, 1317, 1345, 1393, 1422, 1452, 1465, 1503, 1505, 1513, 1518, 1557, 1569, 1634, 1646, 1656, 2270, 3018, 3040, 3064, 3120, 3151, 3186, 3485, 3505, 3593
Zero-point energy: 123.9 kcal/mol
Entropy at 298.15 K (vibrations below 60 cm^-1 counted as 60): 556.3 J/(mol K)
Rotational constants (GHz): 0.669, 0.200, 0.160

O=S(=O)(CCO)NCCc1ccccc1, C10H15NO3S:

Frequencies (harmonic, cm-1): 21, 27, 40, 56, 88, 119, 170, 175, 231, 283, 297, 328, 357, 403, 414, 447, 464, 497, 500, 524, 554, 581, 612, 629, 715, 723, 765, 774, 835, 865, 869, 926, 941, 952, 984, 993, 1009, 1019, 1039, 1049, 1051, 1098, 1109, 1122, 1168, 1173, 1198, 1201, 1210, 1219, 1234, 1259, 1331, 1332, 1362, 1368, 1373, 1392, 1398, 1438, 1455, 1461, 1487, 1490, 1496, 1519, 1534, 1631, 1654, 3027, 3052, 3061, 3072, 3110, 3112, 3122, 3141, 3166, 3171, 3187, 3197, 3209, 3553, 3773
Zero-point energy: 155.8 kcal/mol
Entropy at 298.15 K (vibrations below 60 cm^-1 counted as 60): 510.0 J/(mol K)
Rotational constants (GHz): 1.526, 0.253, 0.237

C=C(CO/C=C/c1cccs1)B(O)O, C9H11BO3S:

Frequencies (harmonic, cm-1): 21, 32, 58, 76, 86, 118, 156, 162, 244, 264, 314, 331, 350, 402, 448, 488, 511, 555, 581, 583, 652, 665, 700, 701, 715, 742, 764, 788, 808, 846, 873, 911, 944, 980, 982, 1007, 1028, 1044, 1062, 1098, 1099, 1186, 1241, 1249, 1257, 1272, 1314, 1357, 1388, 1396, 1404, 1446, 1466, 1482, 1514, 1566, 1674, 1696, 3003, 3060, 3130, 3192, 3199, 3208, 3226, 3230, 3257, 3787, 3860
Zero-point energy: 120.4 kcal/mol
Entropy at 298.15 K (vibrations below 60 cm^-1 counted as 60): 501.6 J/(mol K)
Rotational constants (GHz): 1.994, 0.202, 0.189

C=C(CO/C=C\c1cccs1)B(O)O, C9H11BO3S:

Frequencies (harmonic, cm-1): 23, 33, 59, 68, 94, 100, 179, 201, 256, 260, 293, 342, 380, 433, 458, 529, 543, 554, 585, 602, 656, 671, 690, 705, 705, 742, 748, 763, 789, 837, 869, 911, 916, 958, 982, 988, 1028, 1042, 1055, 1070, 1097, 1113, 1212, 1231, 1246, 1281, 1310, 1370, 1384, 1391, 1428, 1441, 1464, 1479, 1506, 1560, 1672, 1701, 3033, 3105, 3125, 3180, 3204, 3208, 3225, 3226, 3253, 3791, 3857
Zero-point energy: 120.4 kcal/mol
Entropy at 298.15 K (vibrations below 60 cm^-1 counted as 60): 497.0 J/(mol K)
Rotational constants (GHz): 1.265, 0.328, 0.297